# Calculated enthalpies of isomers (gas phase, 298.15 K, from a machine-learned potential, ±1.3 kJ/mol)

## C12H10F2N4O2S

isomer: enthalpy above the lowest of these (kJ/mol)
O/N=C\[C@@H](O)c1cccc(Sc2nnncc2C(F)F)c1: 3
O/N=C/[C@@H](O)c1cccc(Sc2nnncc2C(F)F)c1: 0

## C9H10O4

COC(=O)[C@@H](O)/C=C\c1ccco1: 5
COC(=O)[C@@H](O)/C=C/c1ccco1: 0

## C15H28FN2O3PS

CP(C)[C@@H]1CN[C@@H](C(=O)O)C[C@H]2CCS[C@@H]([C@@H](N)F)OC[C@@H]2C1: 20
CP(C)[C@@H]1CN[C@@H](C(=O)O)C[C@H]2CCS[C@H]([C@H](N)F)OC[C@@H]2C1: 18
CP(C)[C@@H]1CN[C@H](C(=O)O)C[C@@H]2CCS[C@H]([C@@H](N)F)OC[C@@H]2C1: 6
CP(C)[C@@H]1CN[C@@H](C(=O)O)C[C@@H]2CCS[C@@H]([C@@H](N)F)OC[C@H]2C1: 0